Computed bonds broken and formed (gas phase, 298.15 K, bond dissociation enthalpies in kJ/mol, machine-learned potential, ±1.8 kJ/mol)

CC#CCBr + ClCl -> Cl + CC#CC(Cl)Br; broken H-C in CC#CCBr 368.5, Cl-Cl in ClCl 242.0; formed H-Cl in Cl 431.1, C-Cl in CC#CC(Cl)Br 277.5; ΔH 610.5 - 708.6 = -98.1 kJ/mol